Enthalpies of isomers (computed, gas phase, 298.15 K):

**C7H9NO2 (±0.5 kcal/mol)**

| isomer | relative enthalpy (kcal/mol) |
| --- | --- |
| COc1ccc(C(C)=O)[nH]1 | 0.0 |
| CCCOC(=O)/C=C/C#N | 3.5 |
| COc1ccncc1CO | 7.4 |
| N=C(CO)Cc1ccco1 | 14.8 |
| N[C@H](O)/C=C/c1ccco1 | 16.6 |
| CC(=O)C/N=C/C=C/C=O | 22.4 |
| C#CCNC(=O)CC(C)=O | 23.7 |
| C=C[C@H](CO)O/C=C\C#N | 34.7 |
| CC#CC[C@H](O)[C@@H](O)C#N | 38.3 |
| CC#CN(C(=O)O)C1CC1 | 40.0 |
| CC#CN1C[C@H]1OC(C)=O | 56.6 |
| COOc1ccc(N)cc1 | 58.6 |

**C7H12O3 (±0.2 kcal/mol)**

| isomer | relative enthalpy (kcal/mol) |
| --- | --- |
| CCOC(=O)/C=C/COC | 0.0 |
| CCOC(=O)/C=C\COC | 0.8 |

**C15H23F3N2O (±0.3 kcal/mol)**

| isomer | relative enthalpy (kcal/mol) |
| --- | --- |
| NC[C@H]1[C@H](F)[C@]1(F)NC[C@@H](C=O)[C@H]1CC[C@H]2[C@@H]1CC[C@H]2F | 0.0 |
| NC[C@H]1[C@H](F)[C@@]1(F)NC[C@@H](C=O)[C@@H]1CC[C@@H]2[C@H]1CC[C@@H]2F | 1.3 |
| NC[C@H]1[C@H](F)[C@]1(F)NC[C@@H](C=O)[C@@H]1CC[C@H]2[C@H]1CC[C@H]2F | 6.0 |
| NC[C@H]1[C@H](F)[C@]1(F)NC[C@@H](C=O)[C@@H]1CC[C@@H]2[C@@H]1CC[C@H]2F | 9.6 |

**C11H17NO4 (±0.7 kcal/mol)**

| isomer | relative enthalpy (kcal/mol) |
| --- | --- |
| COC(=O)[C@H]1CC[C@@H](C=O)C[C@H]1NC(C)=O | 0.0 |
| C[C@H]1CCN[C@@H](OC(=O)[C@@H]2C[C@H]2C(=O)O)C1 | 9.3 |
| CC[C@H]1CC[C@H](C=O)[C@@H]1/C(=N\O)C(=O)OC | 57.5 |
| COC(=O)[C@H]1C[C@@H](C2CC2)CC[C@@H]1[N+](=O)[O-] | 83.3 |
| O=CC1([C@H](O)[C@H]2CCC[C@@H]([N+](=O)[O-])C2)CC1 | 92.6 |

**C6H12N2O3 (±0.2 kcal/mol)**

| isomer | relative enthalpy (kcal/mol) |
| --- | --- |
| O=C[C@H]1CNC[C@@H]1NOCO | 0.0 |
| O=C[C@H]1CNC[C@H]1NOCO | 1.3 |

**C12H8F4O (±0.3 kcal/mol)**

| isomer | relative enthalpy (kcal/mol) |
| --- | --- |
| C=C/C=C(/C(=O)F)c1ccc(C(F)(F)F)cc1 | 0.0 |
| C=C/C=C(\C(=O)F)c1ccc(C(F)(F)F)cc1 | 2.1 |

**C7H12O4S (±0.2 kcal/mol)**

| isomer | relative enthalpy (kcal/mol) |
| --- | --- |
| C[S@](=O)C(=O)/C=C/[C@@H](O)CCO | 0.0 |
| C[S@](=O)C(=O)/C=C/[C@H](O)CCO | 0.0 |
| C[S@](=O)C(=O)/C=C\[C@@H](O)CCO | 0.6 |
| C[S@](=O)C(=O)/C=C\[C@H](O)CCO | 1.8 |

**C10H15NO (±0.2 kcal/mol)**

| isomer | relative enthalpy (kcal/mol) |
| --- | --- |
| C=C(CC#N)CO/C=C/C(C)C | 0.0 |
| C=C(CC#N)CO/C=C\C(C)C | 0.5 |